**Calculated reaction enthalpies from bond strengths (gas phase, 298.15 K, bond dissociation enthalpies in kJ/mol, ±3 kJ/mol)**

C=CC(NC(C)=O)NC(=O)c1ccccc1 + ammonia (N) → acetamide (CC(N)=O) + C=CC(N)NC(=O)c1ccccc1: ΔH 16 kJ/mol
  broken: C-N in C=CC(NC(C)=O)NC(=O)c1ccccc1 408, N-H in ammonia (N) 449
  formed: C-N in acetamide (CC(N)=O) 410, N-H in C=CC(N)NC(=O)c1ccccc1 431